**Computed conformers (isolated molecules, atoms numbered as in the SMILES, hydrogens last, ±0.1 kcal/mol)**

N#C[C@H]1[C@H](F)[C@H]2SCC[C@@H]2C[C@]1(N)Cl

| conformer | shape | energy above the lowest (kcal/mol) |
| --- | --- | --- |
| 1 | C11-C12-N13-H25 -57°; C2 on C3 equatorial; F5 on C4 equatorial; S7 on C6 equatorial; C9 on C10 equatorial; N13 on C12 axial; Cl14 on C12 equatorial | 0.00 |
| 2 | C11-C12-N13-H25 -172° | 7.66 |

N#C[C@H]1[C@H](F)[C@@H]2SCC[C@H]2C[C@]1(N)Cl

| conformer | shape | energy above the lowest (kcal/mol) |
| --- | --- | --- |
| 1 | C11-C12-N13-H25 -175°; C2 on C3 axial; F5 on C4 axial; S7 on C6 equatorial; C9 on C10 equatorial; N13 on C12 equatorial; Cl14 on C12 axial | 0.00 |
| 2 | C11-C12-N13-H25 63°; C2 on C3 axial; F5 on C4 axial; S7 on C6 equatorial; C9 on C10 equatorial; N13 on C12 equatorial; Cl14 on C12 axial | 1.96 |
| 3 | C11-C12-N13-H25 56°; C2 on C3 axial; F5 on C4 axial; S7 on C6 equatorial; C9 on C10 equatorial; N13 on C12 equatorial; Cl14 on C12 axial | 2.21 |
| 4 | C11-C12-N13-H25 -177° | 2.69 |

N#C[C@H]1[C@@H](F)[C@H]2SCC[C@@H]2C[C@]1(N)Cl

| conformer | shape | energy above the lowest (kcal/mol) |
| --- | --- | --- |
| 1 | C11-C12-N13-H25 -61°; C2 on C3 equatorial; F5 on C4 axial; S7 on C6 equatorial; C9 on C10 equatorial; N13 on C12 axial; Cl14 on C12 equatorial | 0.00 |
| 2 | C11-C12-N13-H25 -171°; C2 on C3 equatorial; F5 on C4 axial; S7 on C6 equatorial; C9 on C10 equatorial; N13 on C12 axial; Cl14 on C12 equatorial | 2.81 |
| 3 | C11-C12-N13-H25 79°; C2 on C3 equatorial; F5 on C4 axial; S7 on C6 equatorial; C9 on C10 equatorial; N13 on C12 axial; Cl14 on C12 equatorial | 4.27 |
| 4 | C11-C12-N13-H25 -173° | 7.34 |

C[C@H](NN)c1cscn1

| conformer | shape | energy above the lowest (kcal/mol) |
| --- | --- | --- |
| 1 | C1-C2-N3-N4 -180°; C2-N3-N4-H15 -158°; C1-C2-C5-C6 -110° | 0.00 |
| 2 | C1-C2-N3-N4 163°; C2-N3-N4-H15 83°; C1-C2-C5-C6 97° | 0.13 |
| 3 | C1-C2-N3-N4 -70°; C2-N3-N4-H15 155°; C1-C2-C5-C6 -9° | 0.43 |
| 4 | C1-C2-N3-N4 56°; C2-N3-N4-H15 -91°; C1-C2-C5-C6 -116° | 1.97 |

CO[C@H]1NCNC[C@H]1CN

| conformer | shape | energy above the lowest (kcal/mol) |
| --- | --- | --- |
| 1 | C1-O2-C3-N4 64°; C7-C8-C9-N10 175°; C8-C9-N10-H24 165°; O2 on C3 axial; C9 on C8 equatorial | 0.00 |
| 2 | C1-O2-C3-N4 65°; C7-C8-C9-N10 -67°; C8-C9-N10-H24 172°; O2 on C3 axial; C9 on C8 equatorial | 0.64 |
| 3 | C1-O2-C3-N4 65°; C7-C8-C9-N10 46°; C8-C9-N10-H24 62°; O2 on C3 axial; C9 on C8 equatorial; hydrogen bond N10-H···O2 2.20 Å | 0.87 |
| 4 | C1-O2-C3-N4 65°; C7-C8-C9-N10 50°; C8-C9-N10-H24 48°; O2 on C3 axial; C9 on C8 equatorial; hydrogen bond N10-H···O2 2.20 Å | 1.12 |
| 5 | C1-O2-C3-N4 66°; C7-C8-C9-N10 -67°; C8-C9-N10-H24 64°; O2 on C3 axial; C9 on C8 equatorial | 1.20 |

CO[C@H]1NCNC[C@@H]1CN

| conformer | shape | energy above the lowest (kcal/mol) |
| --- | --- | --- |
| 1 | C1-O2-C3-N4 68°; C7-C8-C9-N10 162°; C8-C9-N10-H24 -68°; O2 on C3 equatorial; C9 on C8 equatorial; hydrogen bond N10-H···O2 2.24 Å | 0.00 |
| 2 | C1-O2-C3-N4 69°; C7-C8-C9-N10 60°; C8-C9-N10-H24 167°; O2 on C3 equatorial; C9 on C8 equatorial | 0.38 |
| 3 | C1-O2-C3-N4 67°; C7-C8-C9-N10 162°; C8-C9-N10-H24 -68°; O2 on C3 equatorial; C9 on C8 equatorial; hydrogen bond N10-H···O2 2.23 Å | 0.38 |
| 4 | C1-O2-C3-N4 67°; C7-C8-C9-N10 -70°; C8-C9-N10-H24 -65°; O2 on C3 equatorial; C9 on C8 equatorial | 0.99 |
| 5 | C1-O2-C3-N4 67°; C7-C8-C9-N10 -70°; C8-C9-N10-H24 53°; O2 on C3 equatorial; C9 on C8 equatorial | 1.41 |